Bond lengths and angles of Sc1ccc2ccc(Br)cc2n1 (calculated, isolated molecules, atoms numbered as in the SMILES, hydrogens last)

| bond | length (Å) |
| --- | --- |
| S1-C2 | 1.760 |
| C2:C3 | 1.423 |
| C3:C4 | 1.364 |
| C4:C5 | 1.416 |
| C5:C6 | 1.413 |
| C6:C7 | 1.371 |
| C7:C8 | 1.410 |
| C8-Br9 | 1.888 |
| C8:C10 | 1.369 |
| C10:C11 | 1.414 |
| C11:N12 | 1.366 |
| N12:C2 | 1.309 |
| C11:C5 | 1.414 |

| angle | value (degrees) |
| --- | --- |
| S1-C2-C3 | 116.9 |
| S1-C2-N12 | 118.8 |
| C3-C2-N12 | 124.3 |
| C2-C3-C4 | 118.4 |
| C3-C4-C5 | 119.5 |
| C4-C5-C6 | 123.1 |
| C4-C5-C11 | 117.5 |
| C6-C5-C11 | 119.4 |
| C5-C6-C7 | 120.7 |
| C6-C7-C8 | 119.1 |
| C7-C8-Br9 | 118.3 |
| C7-C8-C10 | 122.1 |
| Br9-C8-C10 | 119.6 |
| C8-C10-C11 | 119.2 |